Bond strengths, calculated (isolated molecules, 298.15 K, some bonds left out, machine-learned potential, ±2 kJ/mol)

**CSC1(C#N)CCCC1**

bond	radicals formed	bond dissociation enthalpy (kJ/mol)
C-C	CS[C]1CCCC1 + [C]#N	464.5
C-H	CSC1(C#N)C[CH]CC1 + [H] (hydrogen atom)	404.7
C-H	CSC1(C#N)[CH]CCC1 + [H] (hydrogen atom)	404.3
C-H	[CH2]SC1(C#N)CCCC1 + [H] (hydrogen atom)	396.6
C-S	[CH3] (methyl radical) + N#CC1([S])CCCC1	318.0
C-S	C[S] + N#C[C]1CCCC1	253.1

**CSC1(C(=O)O)CC1**

bond	radicals formed	bond dissociation enthalpy (kJ/mol)
C-H	CSC1(C(=O)O)[CH]C1 + [H] (hydrogen atom)	459.0
C-O	CSC1([C]=O)CC1 + [OH] (hydroxyl radical)	455.3
O-H	CSC1(C([O])=O)CC1 + [H] (hydrogen atom)	442.7
C-H	[CH2]SC1(C(=O)O)CC1 + [H] (hydrogen atom)	399.2
C-C	CS[C]1CC1 + O=[C]O	393.2
C-S	C[S] + O=C(O)[C]1CC1	338.2
C-S	[CH3] (methyl radical) + O=C(O)C1([S])CC1	295.4

**CSC1(C(C)(C)C)CCC(F)C(C(=O)Nc2cccs2)C1**

bond	radicals formed	bond dissociation enthalpy (kJ/mol)
C-H	CSC1(C(C)(C)C)CCC(F)C(C(=O)Nc2cc[c]s2)C1 + [H] (hydrogen atom)	492.0
C-F	CSC1(C(C)(C)C)CC[CH]C(C(=O)Nc2cccs2)C1 + [F] (fluorine atom)	487.0
C-H	CSC1(C(C)(C)C)CCC(F)C(C(=O)Nc2[c]ccs2)C1 + [H] (hydrogen atom)	486.4
C-H	CSC1(C(C)(C)C)CCC(F)C(C(=O)Nc2c[c]cs2)C1 + [H] (hydrogen atom)	482.2
C-N	CSC1(C(C)(C)C)CCC(F)C(C([NH])=O)C1 + [c]1cccs1	478.0
C-H	[CH2]C(C)(C)C1(SC)CCC(F)C(C(=O)Nc2cccs2)C1 + [H] (hydrogen atom)	425.9
C-H	CSC1(C(C)(C)C)C[CH]C(F)C(C(=O)Nc2cccs2)C1 + [H] (hydrogen atom)	418.0
C-H	CSC1(C(C)(C)C)CC[C](F)C(C(=O)Nc2cccs2)C1 + [H] (hydrogen atom)	416.8
C-H	CSC1(C(C)(C)C)[CH]CC(F)C(C(=O)Nc2cccs2)C1 + [H] (hydrogen atom)	403.3
C-H	CSC1(C(C)(C)C)[CH]C(C(=O)Nc2cccs2)C(F)CC1 + [H] (hydrogen atom)	400.8
C-H	[CH2]SC1(C(C)(C)C)CCC(F)C(C(=O)Nc2cccs2)C1 + [H] (hydrogen atom)	391.2
C-H	CSC1(C(C)(C)C)CCC(F)[C](C(=O)Nc2cccs2)C1 + [H] (hydrogen atom)	385.9
C-C	CSC1(C(C)(C)C)C[CH]C(F)CC1 + O=[C]Nc1cccs1	379.3
N-H	CSC1(C(C)(C)C)CCC(F)C(C(=O)[N]c2cccs2)C1 + [H] (hydrogen atom)	367.5
C-C	CSC1([C](C)C)CCC(F)C(C(=O)Nc2cccs2)C1 + [CH3] (methyl radical)	346.8
C-N	CSC1(C(C)(C)C)CCC(F)C([C]=O)C1 + [NH]c1cccs1	326.0
C-C	CS[C]1CCC(F)C(C(=O)Nc2cccs2)C1 + C[C](C)C (tert-butyl radical)	311.0
C-S	[CH3] (methyl radical) + CC(C)(C)C1([S])CCC(F)C(C(=O)Nc2cccs2)C1	302.7
C-S	C[S] + CC(C)(C)[C]1CCC(F)C(C(=O)Nc2cccs2)C1	284.6

**CSC1(C(C)(C)CC(C)(C)C)CC1**

bond	radicals formed	bond dissociation enthalpy (kJ/mol)
C-H	CSC1(C(C)(C)CC(C)(C)C)[CH]C1 + [H] (hydrogen atom)	448.0
C-H	[CH2]C(C)(C)CC(C)(C)C1(SC)CC1 + [H] (hydrogen atom)	421.8
C-H	[CH2]C(C)(CC(C)(C)C)C1(SC)CC1 + [H] (hydrogen atom)	419.9
C-H	CSC1(C(C)(C)[CH]C(C)(C)C)CC1 + [H] (hydrogen atom)	408.2
C-H	[CH2]SC1(C(C)(C)CC(C)(C)C)CC1 + [H] (hydrogen atom)	389.9
C-C	CSC1(C(C)(C)C[C](C)C)CC1 + [CH3] (methyl radical)	337.9
C-C	CS[C]1CC1 + C[C](C)CC(C)(C)C	332.3
C-C	[CH2]C(C)(C)C1(SC)CC1 + C[C](C)C (tert-butyl radical)	332.0
C-C	CSC1([C](C)CC(C)(C)C)CC1 + [CH3] (methyl radical)	324.6
C-S	C[S] + CC(C)(C)CC(C)(C)[C]1CC1	320.1
C-C	CSC1([C](C)C)CC1 + [CH2]C(C)(C)C	319.2
C-S	[CH3] (methyl radical) + CC(C)(C)CC(C)(C)C1([S])CC1	287.9

**CSC1(C(C)(C)OC(F)(F)F)CSCC(N)(B(O)O)C1**

bond	radicals formed	bond dissociation enthalpy (kJ/mol)
C-F	CSC1(C(C)(C)O[C](F)F)CSCC(N)(B(O)O)C1 + [F] (fluorine atom)	529.6
O-H	CSC1(C(C)(C)OC(F)(F)F)CSCC(N)(B([O])O)C1 + [H] (hydrogen atom)	453.0
C-H	[CH2]C(C)(OC(F)(F)F)C1(SC)CSCC(N)(B(O)O)C1 + [H] (hydrogen atom)	427.3
C-O	CSC1(C(C)(C)[O])CSCC(N)(B(O)O)C1 + F[C](F)F	422.8
N-H	CSC1(C(C)(C)OC(F)(F)F)CSCC([NH])(B(O)O)C1 + [H] (hydrogen atom)	421.6
C-H	[CH2]SC1(C(C)(C)OC(F)(F)F)CSCC(N)(B(O)O)C1 + [H] (hydrogen atom)	396.3
C-O	CSC1([C](C)C)CSCC(N)(B(O)O)C1 + [O]C(F)(F)F	391.0
C-B	CSC1(C(C)(C)OC(F)(F)F)CSC[C](N)C1 + O[B]O	389.1
C-C	CSC1([C](C)OC(F)(F)F)CSCC(N)(B(O)O)C1 + [CH3] (methyl radical)	351.7
C-N	CSC1(C(C)(C)OC(F)(F)F)CSC[C](B(O)O)C1 + [NH2] (amino radical)	338.3
C-S	[CH3] (methyl radical) + CC(C)(OC(F)(F)F)C1([S])CSCC(N)(B(O)O)C1	297.2
C-C	CS[C]1CSCC(N)(B(O)O)C1 + C[C](C)OC(F)(F)F	295.1
C-S	C[S] + CC(C)(OC(F)(F)F)[C]1CSCC(N)(B(O)O)C1	272.7

**CSC1(C(C)C)NC1C**

bond	radicals formed	bond dissociation enthalpy (kJ/mol)
C-H	CSC1(C(C)C)N[C]1C + [H] (hydrogen atom)	426.7
C-H	[CH2]C(C)C1(SC)NC1C + [H] (hydrogen atom)	425.1
C-H	[CH2]C1NC1(SC)C(C)C + [H] (hydrogen atom)	411.6
C-C	CSC1(C(C)C)[CH]N1 + [CH3] (methyl radical)	399.1
N-H	CSC1(C(C)C)[N]C1C + [H] (hydrogen atom)	394.8
C-H	[CH2]SC1(C(C)C)NC1C + [H] (hydrogen atom)	394.0
C-H	CSC1([C](C)C)NC1C + [H] (hydrogen atom)	391.0
C-C	CS[C]1NC1C + C[CH]C (isopropyl radical)	369.8
C-C	C[CH]C1(SC)NC1C + [CH3] (methyl radical)	356.9
C-S	C[S] + CC(C)[C]1NC1C	322.6
C-S	[CH3] (methyl radical) + CC(C)C1([S])NC1C	288.7

**CSC1(C)CCCCC(Cl)C(Br)C1**

bond	radicals formed	bond dissociation enthalpy (kJ/mol)
C-H	[CH2]C1(SC)CCCCC(Cl)C(Br)C1 + [H] (hydrogen atom)	427.6
C-H	CSC1(C)CC[CH]CC(Cl)C(Br)C1 + [H] (hydrogen atom)	407.3
C-H	CSC1(C)CCC[CH]C(Cl)C(Br)C1 + [H] (hydrogen atom)	406.6
C-H	CSC1(C)[CH]CCCC(Cl)C(Br)C1 + [H] (hydrogen atom)	401.6
C-H	[CH2]SC1(C)CCCCC(Cl)C(Br)C1 + [H] (hydrogen atom)	398.3
C-H	CSC1(C)C[CH]CCC(Cl)C(Br)C1 + [H] (hydrogen atom)	395.1
C-H	CSC1(C)CCCCC(Cl)[C](Br)C1 + [H] (hydrogen atom)	387.7
C-H	CSC1(C)[CH]C(Br)C(Cl)CCCC1 + [H] (hydrogen atom)	387.2
C-H	CSC1(C)CCCC[C](Cl)C(Br)C1 + [H] (hydrogen atom)	368.6
C-C	CS[C]1CCCCC(Cl)C(Br)C1 + [CH3] (methyl radical)	339.8
C-Cl	CSC1(C)CCCC[CH]C(Br)C1 + [Cl] (chlorine atom)	320.7
C-S	[CH3] (methyl radical) + CC1([S])CCCCC(Cl)C(Br)C1	313.5
C-S	C[S] + C[C]1CCCCC(Cl)C(Br)C1	287.8
C-Br	CSC1(C)C[CH]C(Cl)CCCC1 + [Br] (bromine atom)	278.7

**CSC1(CCC2CCCc3nccnc32)Cc2cocc2CN1**

bond	radicals formed	bond dissociation enthalpy (kJ/mol)
C-H	CSC1(CCC2CCCc3nccnc32)Cc2[c]occ2CN1 + [H] (hydrogen atom)	497.7
C-H	CSC1(CCC2CCCc3nccnc32)Cc2co[c]c2CN1 + [H] (hydrogen atom)	496.1
C-H	CSC1(CCC2CCCc3nc[c]nc32)Cc2cocc2CN1 + [H] (hydrogen atom)	448.1
C-H	CSC1(CCC2CCCc3n[c]cnc32)Cc2cocc2CN1 + [H] (hydrogen atom)	439.4
C-H	CSC1([CH]CC2CCCc3nccnc32)Cc2cocc2CN1 + [H] (hydrogen atom)	407.4
C-H	CSC1(CCC2[CH]CCc3nccnc32)Cc2cocc2CN1 + [H] (hydrogen atom)	404.7
C-H	CSC1(C[CH]C2CCCc3nccnc32)Cc2cocc2CN1 + [H] (hydrogen atom)	404.1
C-H	CSC1(CCC2C[CH]Cc3nccnc32)Cc2cocc2CN1 + [H] (hydrogen atom)	402.5
N-H	CSC1(CCC2CCCc3nccnc32)Cc2cocc2C[N]1 + [H] (hydrogen atom)	392.6
C-H	[CH2]SC1(CCC2CCCc3nccnc32)Cc2cocc2CN1 + [H] (hydrogen atom)	382.5
C-C	[CH2]C1(SC)Cc2cocc2CN1 + [CH2]C1CCCc2nccnc21	365.7
C-H	CSC1(CCC2CCCc3nccnc32)[CH]c2cocc2CN1 + [H] (hydrogen atom)	359.0
C-H	CSC1(CCC2CC[CH]c3nccnc32)Cc2cocc2CN1 + [H] (hydrogen atom)	353.0
C-H	CSC1(CC[C]2CCCc3nccnc32)Cc2cocc2CN1 + [H] (hydrogen atom)	337.1
C-H	CSC1(CCC2CCCc3nccnc32)Cc2cocc2[CH]N1 + [H] (hydrogen atom)	337.0
C-C	CS[C]1Cc2cocc2CN1 + [CH2]CC1CCCc2nccnc21	329.4
C-C	[CH2]CC1(SC)Cc2cocc2CN1 + [CH]1CCCc2nccnc21	307.5
C-S	[CH3] (methyl radical) + [S]C1(CCC2CCCc3nccnc32)Cc2cocc2CN1	306.6
C-S	C[S] + c1cnc2c(n1)CCCC2CC[C]1Cc2cocc2CN1	277.5